Computed bond strengths (gas phase, 298.15 K, ±0.4 kcal/mol):

**CCC1COC(CO)C1**

bond: radicals formed, bond dissociation enthalpy (kcal/mol)
C-C: CCC1C[CH]OC1 + [CH2]O, 84.4
C-C: [CH2]C (ethyl radical) + OCC1C[CH]CO1, 87.0
C-C: [CH3] (methyl radical) + [CH2]C1COC(CO)C1, 89.3
C-H: CCC1CO[C](CO)C1 + [H] (hydrogen atom), 93.7
C-H: CCC1[CH]OC(CO)C1 + [H] (hydrogen atom), 93.8
C-H: CCC1COC([CH]O)C1 + [H] (hydrogen atom), 95.0
C-O: [CH2]C1CC(CC)CO1 + [OH] (hydroxyl radical), 96.8
C-H: CC[C]1COC(CO)C1 + [H] (hydrogen atom), 96.9
C-H: C[CH]C1COC(CO)C1 + [H] (hydrogen atom), 98.8
C-H: CCC1[CH]C(CO)OC1 + [H] (hydrogen atom), 99.0
C-H: [CH2]CC1COC(CO)C1 + [H] (hydrogen atom), 101.4
O-H: CCC1COC(C[O])C1 + [H] (hydrogen atom), 107.0

**CC#CC#[N+][O-]**

C-H: [CH2]C#CC#[N+][O-] + [H] (hydrogen atom), 88.3
C-C: [CH3] (methyl radical) + [C]#CC#[N+][O-], 124.3
C-C: [C]#CC + [C]#[N+][O-], 132.7

**COC(=O)CC(C)CS**

C-S: [CH2]C(C)CC(=O)OC + [SH] (sulfanyl radical), 75.4
C-C: C[CH]CC(=O)OC + [CH2]S, 82.9
C-C: [CH2]C(=O)OC + C[CH]CS, 84.1
S-H: COC(=O)CC(C)C[S] + [H] (hydrogen atom), 86.4
C-O: [CH3] (methyl radical) + CC(CS)CC([O])=O, 87.7
C-C: COC(=O)C[CH]CS + [CH3] (methyl radical), 88.2
C-H: COC(=O)CC(C)[CH]S + [H] (hydrogen atom), 93.9
C-H: COC(=O)[CH]C(C)CS + [H] (hydrogen atom), 94.6
C-C: CO[C]=O + [CH2]C(C)CS, 94.7
C-H: COC(=O)C[C](C)CS + [H] (hydrogen atom), 96.5
C-H: [CH2]OC(=O)CC(C)CS + [H] (hydrogen atom), 99.3
C-O: C[O] (methoxy radical) + CC(CS)C[C]=O, 100.4
C-H: [CH2]C(CS)CC(=O)OC + [H] (hydrogen atom), 102.2

**CC=O (acetaldehyde)**

C-C: [CH3] (methyl radical) + [CH]=O (formyl radical), 84.4
C-H: C[C]=O (acetyl radical) + [H] (hydrogen atom), 89.1
C-H: [CH2]C=O + [H] (hydrogen atom), 95.3